# Conformers, calculated (gas phase, atoms numbered as in the SMILES, hydrogens last, ±0.1 kcal/mol)

## CS(=O)(=O)CC(=O)Cc1ccc(F)cc1

conformer: shape, energy above the lowest (kcal/mol)
1: C1-S2-C5-C6 66°; S2-C5-C6-O7 -94°; C5-C6-C8-C9 48°; C6-C8-C9-C10 -101°, 0.00
2: C1-S2-C5-C6 68°; S2-C5-C6-O7 -88°; C5-C6-C8-C9 65°; C6-C8-C9-C10 -113°, 0.02
3: C1-S2-C5-C6 -70°; S2-C5-C6-O7 87°; C5-C6-C8-C9 158°; C6-C8-C9-C10 90°, 0.78
4: C1-S2-C5-C6 69°; S2-C5-C6-O7 -86°; C5-C6-C8-C9 -163°; C6-C8-C9-C10 83°, 0.80
5: C1-S2-C5-C6 69°; S2-C5-C6-O7 -89°; C5-C6-C8-C9 -152°; C6-C8-C9-C10 93°, 0.83

## CS(=O)(=O)CC(=O)Cc1ccccc1

1: C1-S2-C5-C6 -67°; S2-C5-C6-O7 87°; C5-C6-C8-C9 -62°; C6-C8-C9-C10 109°, 0.00
2: C1-S2-C5-C6 -68°; S2-C5-C6-O7 89°; C5-C6-C8-C9 -57°; C6-C8-C9-C10 107°, 0.01
3: C1-S2-C5-C6 69°; S2-C5-C6-O7 -86°; C5-C6-C8-C9 -165°; C6-C8-C9-C10 90°, 1.14
4: C1-S2-C5-C6 -69°; S2-C5-C6-O7 87°; C5-C6-C8-C9 160°; C6-C8-C9-C10 89°, 1.16

## C[S@@](=O)CC(=O)CCC#N

1: C1-S2-C4-C5 -49°; S2-C4-C5-O6 105°; C4-C5-C7-C8 166°; C5-C7-C8-C9 -66°, 0.00
2: C1-S2-C4-C5 -66°; S2-C4-C5-O6 90°; C4-C5-C7-C8 175°; C5-C7-C8-C9 175°, 0.29
3: C1-S2-C4-C5 -64°; S2-C4-C5-O6 91°; C4-C5-C7-C8 -177°; C5-C7-C8-C9 72°, 0.37
4: C1-S2-C4-C5 -56°; S2-C4-C5-O6 103°; C4-C5-C7-C8 -30°; C5-C7-C8-C9 -57°, 1.30
5: C1-S2-C4-C5 -173°; S2-C4-C5-O6 -89°; C4-C5-C7-C8 -174°; C5-C7-C8-C9 -178°, 1.77

19
C[S@@](=O)CC(=O)CCC#N conformer 1, 0.00 kcal/mol
C 1.999 -1.148 0.424
S 2.002 0.524 1.077
O 2.012 1.447 -0.083
C 0.305 0.529 1.767
C -0.722 0.028 0.788
O -1.201 -1.080 0.901
C -1.071 0.947 -0.357
C -1.841 0.224 -1.458
C -1.000 -0.786 -2.102
N -0.297 -1.566 -2.584
H 3.007 -1.325 0.058
H 1.758 -1.847 1.223
H 1.288 -1.235 -0.395
H 0.317 -0.099 2.656
H 0.146 1.573 2.036
H -0.144 1.390 -0.730
H -1.671 1.768 0.043
H -2.717 -0.275 -1.048
H -2.170 0.932 -2.215

19
C[S@@](=O)CC(=O)CCC#N conformer 2, 0.29 kcal/mol
C 2.839 0.603 0.331
S 1.679 0.458 1.689
O 0.724 1.585 1.562
C 0.808 -1.043 1.107
C 0.058 -0.757 -0.171
O 0.585 -0.918 -1.251
C -1.337 -0.217 -0.016
C -1.952 0.141 -1.363
C -3.347 0.554 -1.216
N -4.452 0.864 -1.079
H 3.401 1.512 0.524
H 3.504 -0.259 0.336
H 2.305 0.672 -0.613
H 1.556 -1.818 0.956
H 0.138 -1.307 1.924
H -1.272 0.653 0.643
H -1.940 -0.963 0.507
H -1.906 -0.709 -2.041
H -1.391 0.949 -1.829

19
C[S@@](=O)CC(=O)CCC#N conformer 3, 0.37 kcal/mol
C -1.044 -1.142 -2.428
S 0.634 -1.469 -1.888
O 1.405 -0.219 -2.095
C 0.295 -1.597 -0.095
C -0.203 -0.281 0.453
O -1.388 -0.032 0.486
C 0.851 0.717 0.856
C 0.257 1.983 1.461
C -0.287 1.740 2.798
N -0.681 1.526 3.863
H -1.434 -0.257 -1.932
H -1.664 -2.010 -2.213
H -0.978 -0.985 -3.502
H -0.450 -2.378 0.041
H 1.247 -1.892 0.344
H 1.554 0.242 1.542
H 1.408 0.943 -0.058
H 1.021 2.754 1.540
H -0.544 2.359 0.827

19
C[S@@](=O)CC(=O)CCC#N conformer 4, 1.30 kcal/mol
C 0.153 0.896 -2.614
S 0.778 1.537 -1.060
O -0.390 2.068 -0.312
C 1.221 -0.060 -0.301
C 0.043 -1.007 -0.238
O -0.036 -1.919 -1.032
C -1.078 -0.747 0.747
C -0.695 -0.026 2.039
C 0.352 -0.732 2.778
N 1.204 -1.298 3.316
H -0.154 1.764 -3.192
H -0.696 0.240 -2.436
H 0.949 0.361 -3.128
H 2.007 -0.501 -0.912
H 1.617 0.196 0.681
H -1.553 -1.705 0.947
H -1.794 -0.112 0.220
H -1.571 0.060 2.680
H -0.358 0.985 1.816

## C[S@@](=O)CC(=O)C[SiH3]

1: C1-S2-C4-C5 -58°; S2-C4-C5-O6 99°; C4-C5-C7-Si8 -81°, 0.00
2: C1-S2-C4-C5 -64°; S2-C4-C5-O6 100°; C4-C5-C7-Si8 104°, 0.26
3: C1-S2-C4-C5 179°; S2-C4-C5-O6 -102°; C4-C5-C7-Si8 85°, 1.38
4: C1-S2-C4-C5 75°; S2-C4-C5-O6 -91°; C4-C5-C7-Si8 88°, 1.82
5: C1-S2-C4-C5 -62°; S2-C4-C5-O6 97°; C4-C5-C7-Si8 -138°, 1.94

18
C[S@@](=O)CC(=O)C[SiH3] conformer 1, 0.00 kcal/mol
C -0.451 -0.980 2.635
S 0.710 0.262 2.065
O 1.851 -0.457 1.448
C -0.307 0.940 0.709
C -0.685 -0.117 -0.307
O -1.778 -0.644 -0.256
C 0.352 -0.472 -1.321
Si 0.417 0.751 -2.752
H -0.692 -1.670 1.830
H -1.350 -0.485 2.997
H 0.048 -1.499 3.449
H 0.314 1.724 0.276
H -1.199 1.367 1.163
H 0.126 -1.458 -1.725
H 1.331 -0.487 -0.835
H 0.635 2.116 -2.233
H -0.852 0.724 -3.500
H 1.531 0.385 -3.643

18
C[S@@](=O)CC(=O)C[SiH3] conformer 2, 0.26 kcal/mol
C -2.118 -0.464 -0.961
S -0.761 -1.619 -0.759
O 0.407 -1.055 -1.486
C -0.448 -1.319 1.007
C 0.008 0.108 1.243
O -0.793 0.932 1.638
C 1.427 0.451 0.927
Si 1.606 1.428 -0.700
H -2.360 -0.478 -2.021
H -2.967 -0.816 -0.378
H -1.821 0.533 -0.647
H 0.319 -2.043 1.279
H -1.372 -1.515 1.547
H 2.051 -0.438 0.868
H 1.795 1.105 1.717
H 2.281 2.694 -0.340
H 2.455 0.723 -1.669
H 0.292 1.774 -1.263

18
C[S@@](=O)CC(=O)C[SiH3] conformer 3, 1.38 kcal/mol
C 3.077 -0.053 -0.499
S 1.836 0.664 0.581
O 1.317 1.868 -0.111
C 0.608 -0.654 0.325
C -0.636 -0.368 1.149
O -0.826 -0.965 2.186
C -1.577 0.658 0.606
Si -2.777 -0.079 -0.643
H 3.908 0.648 -0.521
H 2.654 -0.165 -1.495
H 3.404 -1.009 -0.094
H 1.049 -1.592 0.655
H 0.394 -0.662 -0.745
H -1.012 1.449 0.107
H -2.157 1.076 1.428
H -2.021 -0.718 -1.740
H -3.619 0.997 -1.195
H -3.623 -1.095 0.008

18
C[S@@](=O)CC(=O)C[SiH3] conformer 4, 1.82 kcal/mol
C -2.062 -1.272 1.671
S -1.626 -1.428 -0.061
O -2.888 -1.389 -0.830
C -0.885 0.234 -0.225
C 0.480 0.272 0.425
O 0.602 0.582 1.592
C 1.649 -0.096 -0.435
Si 2.321 1.419 -1.340
H -2.489 -2.223 1.977
H -1.171 -1.041 2.251
H -2.802 -0.478 1.757
H -1.565 0.949 0.234
H -0.832 0.389 -1.302
H 1.361 -0.839 -1.182
H 2.443 -0.497 0.193
H 2.818 2.394 -0.355
H 3.410 0.997 -2.236
H 1.236 2.028 -2.134

## CSCC(=O)CC(=O)O

1: C1-S2-C3-C4 -68°; S2-C3-C4-O5 98°; C3-C4-C6-C7 -73°; C4-C6-C7-O8 13°; C6-C7-O9-H17 -180°, 0.00
2: C1-S2-C3-C4 69°; S2-C3-C4-O5 -97°; C3-C4-C6-C7 -154°; C4-C6-C7-O8 159°; C6-C7-O9-H17 6°; hydrogen bond O9-H···O5 1.75 Å, 0.45
3: C1-S2-C3-C4 -60°; S2-C3-C4-O5 104°; C3-C4-C6-C7 160°; C4-C6-C7-O8 111°; C6-C7-O9-H17 177°, 0.90
4: C1-S2-C3-C4 -69°; S2-C3-C4-O5 98°; C3-C4-C6-C7 -91°; C4-C6-C7-O8 -135°; C6-C7-O9-H17 180°, 1.02

17
CSCC(=O)CC(=O)O conformer 1, 0.00 kcal/mol
C 0.094 -1.488 -2.588
S -0.307 -1.969 -0.898
C -1.115 -0.450 -0.339
C -0.078 0.639 -0.262
O 0.066 1.443 -1.155
C 0.843 0.641 0.943
C 0.123 1.099 2.183
O -1.069 1.215 2.299
O 0.985 1.362 3.180
H -0.815 -1.272 -3.145
H 0.751 -0.623 -2.608
H 0.599 -2.338 -3.038
H -1.537 -0.663 0.641
H -1.903 -0.163 -1.032
H 1.692 1.292 0.754
H 1.219 -0.367 1.129
H 0.452 1.641 3.936

17
CSCC(=O)CC(=O)O conformer 2, 0.45 kcal/mol
C 0.768 -0.187 -2.503
S 1.832 -0.476 -1.078
C 1.327 0.916 -0.035
C -0.075 0.645 0.424
O -1.025 1.142 -0.159
C -0.242 -0.281 1.604
C -1.548 -1.057 1.729
O -1.610 -2.050 2.399
O -2.611 -0.556 1.099
H -0.283 -0.229 -2.230
H 0.996 0.772 -2.961
H 0.988 -0.985 -3.208
H 1.372 1.850 -0.592
H 2.024 0.936 0.800
H -0.166 0.347 2.498
H 0.576 -0.994 1.651
H -2.324 0.208 0.562

17
CSCC(=O)CC(=O)O conformer 3, 0.90 kcal/mol
C -2.095 -1.288 -0.167
S -1.702 -0.472 1.392
C -1.154 1.132 0.759
C 0.030 0.938 -0.155
O -0.083 1.014 -1.356
C 1.356 0.607 0.509
C 2.311 -0.013 -0.470
O 3.308 0.500 -0.898
O 1.909 -1.252 -0.818
H -2.814 -0.700 -0.732
H -1.201 -1.454 -0.764
H -2.538 -2.245 0.095
H -0.884 1.719 1.637
H -1.955 1.622 0.211
H 1.179 -0.070 1.345
H 1.792 1.532 0.886
H 2.541 -1.569 -1.475

17
CSCC(=O)CC(=O)O conformer 4, 1.02 kcal/mol
C -0.675 -2.847 -0.430
S -0.529 -1.455 -1.565
C 0.768 -0.517 -0.717
C 0.185 0.021 0.562
O 0.362 -0.534 1.623
C -0.705 1.252 0.467
C 0.084 2.525 0.630
O -0.230 3.457 1.315
O 1.210 2.512 -0.119
H -0.929 -2.513 0.573
H 0.253 -3.414 -0.406
H -1.473 -3.475 -0.816
H 1.620 -1.158 -0.503
H 1.056 0.286 -1.391
H -1.191 1.282 -0.509
H -1.456 1.220 1.249
H 1.649 3.359 0.035